**Vibrations of c1ccc(CN[C@@H]2Cc3ccnnc3CS2)cc1, C14H15N3S (calculated, isolated molecules, harmonic)**

Vibrational wavenumbers, cm⁻¹: 19, 25, 37, 56, 82, 144, 174, 192, 250, 313, 329, 340, 372, 411, 412, 421, 439, 485, 517, 524, 588, 608, 628, 644, 698, 711, 737, 752, 772, 777, 810, 824, 862, 864, 885, 907, 931, 969, 986, 990, 991, 1007, 1019, 1033, 1048, 1050, 1067, 1105, 1119, 1134, 1153, 1173, 1196, 1210, 1218, 1229, 1237, 1246, 1259, 1270, 1290, 1309, 1338, 1358, 1368, 1398, 1411, 1466, 1473, 1484, 1487, 1506, 1512, 1535, 1602, 1634, 1637, 1655, 2994, 3048, 3051, 3075, 3098, 3108, 3139, 3172, 3178, 3185, 3188, 3196, 3201, 3207, 3513
Zero-point energy: 706.2 kJ/mol
Entropy at 298.15 K (vibrations below 60 cm^-1 counted as 60): 515.6 J/(mol K)
Rotational constants (GHz): 0.996, 0.197, 0.180